**Computed reaction enthalpies from bond strengths (isolated molecules, 298.15 K, bond dissociation enthalpies in kcal/mol, ±0.5 kcal/mol)**

CCC(C)(C)CC(C)C + hydrogen peroxide (OO) → CCC(C)(C)CO + 2-propanol (CC(C)O); broken C-C in CCC(C)(C)CC(C)C 85.2, O-O in hydrogen peroxide (OO) 50.1; formed C-O in CCC(C)(C)CO 95.1, C-O in 2-propanol (CC(C)O) 95.4; ΔH 135.3 - 190.5 = -55.2 kcal/mol